A distorted molecule, computed positions (Å) and forces (kJ/mol/Å, ±0.9). Atoms in the order of the SMILES, hydrogens last

# N#CC[C@@H]1CCC=C1C(=O)O

Energy above the relaxed shape: 911.5 kJ/mol

20
positions, forces
N -0.828 -2.236 1.925 219.4 -446.5 236.3
C -1.153 -1.307 1.403 -486.3 540.6 -247.4
C -1.899 -0.115 0.774 2945.3 124.7 1049.5
C -0.827 0.238 -0.303 124.5 289.4 -517.9
C -0.558 -0.939 -1.508 -510.4 412.0 141.9
C 0.849 -1.368 -1.295 154.3 -135.8 213.8
C 1.670 -0.252 -0.420 -735.7 120.2 -150.9
C 0.672 0.743 -0.020 99.8 -649.6 11.7
C 0.959 1.741 0.975 -46.7 4.7 -332.5
O 0.155 2.548 1.270 -252.0 198.6 244.7
O 2.225 1.898 1.002 541.1 382.4 466.9
H -2.627 -0.090 0.477 -2344.0 -19.2 -892.2
H -1.515 0.826 1.360 -191.2 -160.4 8.9
H -1.193 1.231 -0.919 8.4 -228.5 148.0
H -0.786 -0.162 -2.515 71.3 -299.7 244.1
H -1.684 -1.577 -1.086 369.8 82.7 -223.7
H 0.848 -2.236 -0.450 19.2 123.3 -243.0
H 1.297 -1.611 -2.297 9.0 -22.4 135.3
H 2.632 -0.498 -0.130 178.0 39.9 40.3
H 2.541 2.757 1.770 -173.9 -356.6 -333.8